Enthalpies of homolysis (computed, isolated molecules, 298.15 K, some bonds left out, ±0.019 eV):

**[N-]=[N+]=CC(=O)CN**

bond: radicals formed | enthalpy of homolysis (eV)
- C-H: [N-]=[N+]=[C]C(=O)CN + [H] (hydrogen atom) | 4.516
- N-H: [N-]=[N+]=CC(=O)C[NH] + [H] (hydrogen atom) | 4.281
- C-C: [CH]=[N+]=[N-] + NC[C]=O | 3.784
- C-N: [CH2]C(=O)C=[N+]=[N-] + [NH2] (amino radical) | 3.466
- C-H: [N-]=[N+]=CC(=O)[CH]N + [H] (hydrogen atom) | 3.371
- C-C: [N-]=[N+]=C[C]=O + [CH2]N | 3.283

**N#CC(O)CCCl**

- C-C: [C]#N + O[CH]CCCl | 4.903
- O-H: N#CC([O])CCCl + [H] (hydrogen atom) | 4.690
- C-H: N#CC(O)[CH]CCl + [H] (hydrogen atom) | 4.345
- C-H: N#CC(O)C[CH]Cl + [H] (hydrogen atom) | 4.264
- C-C: [CH2]C(O)C#N + [CH2]Cl | 3.935
- C-H: N#C[C](O)CCCl + [H] (hydrogen atom) | 3.760
- C-O: N#C[CH]CCCl + [OH] (hydroxyl radical) | 3.718
- C-Cl: [CH2]CC(O)C#N + [Cl] (chlorine atom) | 3.671
- C-C: N#C[CH]O + [CH2]CCl | 3.398

**CC(C)(C)CP(=O)(O)O**

- O-P: CC(C)(C)C[P](=O)O + [OH] (hydroxyl radical) | 5.224
- O-H: CC(C)(C)CP([O])(=O)O + [H] (hydrogen atom) | 4.972
- C-H: [CH2]C(C)(C)CP(=O)(O)O + [H] (hydrogen atom) | 4.433
- C-H: CC(C)(C)[CH]P(=O)(O)O + [H] (hydrogen atom) | 4.297
- C-P: [CH2]C(C)(C)C + O=[P](O)O | 3.991
- C-C: C[C](C)C (tert-butyl radical) + [CH2]P(=O)(O)O | 3.756
- C-C: [CH3] (methyl radical) + C[C](C)CP(=O)(O)O | 3.701

**FC(F)C1C=COC1**

- C-F: [F] (fluorine atom) + F[CH]C1C=COC1 | 5.256
- C-H: FC(F)C1[C]=COC1 + [H] (hydrogen atom) | 5.190
- C-H: FC(F)C1C=[C]OC1 + [H] (hydrogen atom) | 5.041
- C-H: F[C](F)C1C=COC1 + [H] (hydrogen atom) | 4.423
- C-H: FC(F)C1[CH]OC=C1 + [H] (hydrogen atom) | 4.078
- C-H: FC(F)[C]1C=COC1 + [H] (hydrogen atom) | 3.605
- C-C: F[CH]F + [CH]1C=COC1 | 3.377

**Cc1scc2c1CS2**

- C-H: Cc1s[c]c2c1CS2 + [H] (hydrogen atom) | 5.112
- C-C: [CH3] (methyl radical) + [c]1scc2c1CS2 | 4.686
- C-H: Cc1scc2c1[CH]S2 + [H] (hydrogen atom) | 3.947
- C-H: [CH2]c1scc2c1CS2 + [H] (hydrogen atom) | 3.757

**NCc1conn1**

- C-C: [CH2]N + [c]1conn1 | 4.597
- N-H: [NH]Cc1conn1 + [H] (hydrogen atom) | 4.340
- C-H: N[CH]c1conn1 + [H] (hydrogen atom) | 3.613
- C-N: [NH2] (amino radical) + [CH2]c1conn1 | 3.274

**N#Cc1cocn1**

- C-C: [C]#N + [c]1cocn1 | 5.943
- C-H: N#Cc1[c]ocn1 + [H] (hydrogen atom) | 5.329
- C-H: N#Cc1co[c]n1 + [H] (hydrogen atom) | 5.217